## Enthalpies of isomers, computed (gas phase, 298.15 K)

### C12H16O (±0.6 kcal/mol)

isomer: enthalpy above the lowest of these (kcal/mol)
CCC/C(O)=C/c1ccc(C)cc1: 0.0
CC(C)C/C(O)=C/c1ccccc1: 0.6
CC/C=C(\O)Cc1ccc(C)cc1: 3.2
CC(C)/C=C(\O)Cc1ccccc1: 4.2
CCC/C(O)=C/Cc1ccccc1: 4.5
CC(C)/C=C/COc1ccccc1: 17.2
COC/C(C)=C/Cc1ccccc1: 20.7
CC(C)(C)/C=C/C=C/c1ccco1: 25.3
C=C(C)/C=C/C=C/C=C/CC(C)=O: 35.2
CC(C)(C)CC=C=Cc1ccco1: 41.9
C=CC/C=C/C=C/C=C/CC(C)=O: 43.3
CC(=O)/C=C/C=C/C=C/C1CCC1: 43.9

### C13H16BN5O4S (±0.3 kcal/mol)

Cc1cc(Sc2n[nH]nc2/C=N/O)c2c(c1)N(B(O)O)C[C@H]2CO: 0.0
Cc1cc(Sc2n[nH]nc2/C=N\O)c2c(c1)N(B(O)O)C[C@H]2CO: 6.0

### C7H15NOS (±0.2 kcal/mol)

CS[C@H]1C[C@@H]1[C@H](O)N(C)C: 0.0
CS[C@H]1C[C@H]1[C@@H](O)N(C)C: 0.2
CS[C@H]1C[C@@H]1[C@@H](O)N(C)C: 0.4
CS[C@H]1C[C@H]1[C@H](O)N(C)C: 0.6